**Reaction thermochemistry, calculated (gas phase, 298.15 K, ±0.6 kcal/mol)**

reaction: type, heat of reaction (kcal/mol), ΔG (kcal/mol)
C=CC1CC(C#N)CO1 + C → C#N + C=CC1CC(C)CO1: exchange of groups with methane, 8.2, 7.8